# Enthalpies of isomers of C5H4F5NO2, calculated (isolated molecules, 298.15 K, from a machine-learned potential, ±2 kJ/mol)

isomer: relative enthalpy (kJ/mol)
O=C1N[C@@H](C(F)F)[C@@H]1OC(F)(F)F: 0.0
O=C(COC(F)(F)F)/N=C/C(F)F: 31.8